Distorted molecules, computed positions (Å) and forces (eV/Å, ±0.009). Atoms in the order of the SMILES, hydrogens last

C=C[C@@H](N/C=C\Br)c1ccc(N)cc1

Energy above the relaxed shape: 0.40 eV

C1: at (-3.05, 0.06, -0.21); force (0.97, -0.34, -0.38)
C2: at (-2.35, -0.55, -1.21); force (-2.05, 0.91, 1.05)
C3: at (-0.89, -0.82, -1.15); force (0.53, 1.39, -0.52)
N4: at (-0.31, -0.19, -2.34); force (-0.88, 1.19, -0.03)
C5: at (1.01, -0.42, -2.61); force (1.67, -0.02, -0.56)
C6: at (1.87, 0.44, -3.24); force (-1.36, -1.67, 1.10)
Br7: at (1.32, 2.13, -3.69); force (-0.23, 0.99, -0.32)
C8: at (-0.21, -0.39, 0.12); force (-0.11, -0.56, 0.60)
C9: at (-0.22, -1.25, 1.23); force (-0.60, -0.17, -1.21)
C10: at (0.30, -0.92, 2.44); force (1.34, 1.02, 1.27)
C11: at (0.96, 0.35, 2.61); force (-0.60, -0.92, 0.01)
N12: at (1.51, 0.72, 3.84); force (-0.61, -1.34, 0.32)
C13: at (0.98, 1.21, 1.54); force (-1.04, -1.28, -1.77)
C14: at (0.39, 0.83, 0.26); force (0.56, -0.34, 3.05)
H15: at (-4.12, 0.22, -0.30); force (0.25, -0.02, -0.01)
H16: at (-2.55, 0.39, 0.71); force (-0.41, -0.23, -0.57)
H17: at (-2.90, -0.84, -2.11); force (0.46, -0.03, 0.24)
H18: at (-0.79, -1.86, -1.29); force (0.38, -1.44, -0.06)
H19: at (-0.60, 0.80, -2.46); force (0.32, -1.05, 0.08)
H20: at (1.37, -1.42, -2.31); force (-0.12, 0.63, -0.26)
H21: at (2.85, 0.16, -3.52); force (0.58, -0.13, -0.10)
H22: at (-0.69, -2.22, 1.12); force (-0.09, -0.17, -0.01)
H23: at (0.30, -1.62, 3.26); force (-0.11, 0.14, -0.14)
H24: at (2.24, 1.37, 3.74); force (0.79, 0.72, 0.03)
H25: at (1.81, -0.07, 4.42); force (-0.24, 0.57, -0.46)
H26: at (1.42, 2.16, 1.61); force (0.54, 1.05, 0.16)
H27: at (0.42, 1.56, -0.48); force (0.08, 1.10, -1.52)

C[C@@H](C=O)Oc1ccccc1

Energy above the relaxed shape: 0.39 eV

C1: at (2.57, -0.98, 1.58); force (-0.02, -0.01, 0.02)
C2: at (1.22, -0.96, 0.91); force (0.02, 0.00, 0.01)
C3: at (0.15, -1.32, 1.93); force (0.01, 0.04, -0.01)
O4: at (-0.14, -2.45, 2.20); force (-0.01, -0.04, 0.01)
O5: at (1.01, 0.35, 0.42); force (0.03, -0.01, 0.02)
C6: at (-0.07, 0.57, -0.38); force (-0.04, 0.00, -0.02)
C7: at (-0.23, 1.88, -0.84); force (0.34, 0.25, 0.17)
C8: at (-1.29, 2.20, -1.66); force (1.96, 0.99, 1.09)
C9: at (-2.13, 1.20, -1.98); force (-5.28, 1.69, -4.10)
C10: at (-2.05, -0.07, -1.59); force (1.00, -1.96, 1.21)
C11: at (-0.98, -0.41, -0.76); force (0.14, -0.38, 0.20)
H12: at (2.60, -0.26, 2.40); force (0.00, 0.00, 0.00)
H13: at (3.34, -0.70, 0.86); force (0.01, 0.00, 0.00)
H14: at (2.78, -1.97, 1.97); force (0.00, 0.01, -0.01)
H15: at (1.19, -1.69, 0.09); force (0.00, 0.00, 0.00)
H16: at (-0.30, -0.45, 2.44); force (0.00, 0.00, 0.00)
H17: at (0.50, 2.62, -0.54); force (0.04, -0.02, 0.04)
H18: at (-1.40, 3.22, -2.01); force (-0.15, -0.15, -0.07)
H19: at (-3.04, 1.48, -2.69); force (1.94, -0.59, 1.50)
H20: at (-2.76, -0.84, -1.87); force (-0.04, 0.20, -0.08)
H21: at (-0.89, -1.43, -0.42); force (0.05, -0.01, 0.03)

C=CCOC(=O)OCC(N)=O

Energy above the relaxed shape: 7.84 eV

C1: at (-2.21, -1.35, -3.07); force (0.35, -3.83, -3.70)
C2: at (-1.54, -0.53, -2.45); force (-0.88, 6.79, 6.63)
C3: at (-0.13, -0.39, -2.39); force (3.21, 4.49, -1.41)
O4: at (0.32, -0.38, -1.03); force (0.50, -26.64, -21.03)
C5: at (0.34, 0.37, -0.32); force (0.61, 24.65, 21.04)
O6: at (-0.09, 1.53, -0.49); force (-0.15, 0.32, 0.42)
O7: at (0.98, 0.09, 0.90); force (-1.95, 2.94, -1.13)
C8: at (0.71, 1.41, 1.79); force (-1.88, -8.18, 3.02)
C9: at (1.25, 0.63, 3.12); force (-2.40, 14.66, 0.73)
N10: at (1.54, -0.52, 3.26); force (2.08, -12.39, -0.89)
O11: at (1.40, 1.44, 4.09); force (-0.46, -0.74, -0.96)
H12: at (-1.79, -1.98, -3.75); force (1.76, -1.65, -1.60)
H13: at (-3.16, -1.54, -3.11); force (-5.32, 0.00, 0.65)
H14: at (-2.16, 0.17, -1.69); force (1.79, -1.34, -1.68)
H15: at (0.38, -1.13, -2.99); force (0.37, -0.26, 0.59)
H16: at (0.32, 0.73, -2.71); force (-1.62, -2.81, 0.28)
H17: at (-0.44, 1.54, 1.98); force (2.78, 0.33, -0.92)
H18: at (1.42, 2.11, 1.56); force (1.17, 2.30, -0.89)
H19: at (1.48, -1.16, 2.39); force (0.19, 1.19, 2.36)
H20: at (1.77, -0.82, 4.23); force (-0.13, 0.14, -1.50)

CC[C@@H](C)Br

Energy above the relaxed shape: 1.18 eV

C1: at (-1.15, 1.53, -0.29); force (-5.17, -4.56, 2.40)
C2: at (-0.79, 0.03, -0.14); force (4.43, 4.85, -2.02)
C3: at (0.73, -0.08, 0.20); force (-0.70, -1.33, -1.42)
C4: at (1.15, -1.50, 0.37); force (-3.23, -1.17, 1.52)
Br5: at (1.85, 0.55, -1.24); force (0.21, 0.69, -0.58)
H6: at (-2.27, 1.57, -0.51); force (1.18, 0.13, 0.32)
H7: at (-0.72, 2.02, -0.99); force (2.95, 2.39, -4.26)
H8: at (-1.01, 2.01, 0.60); force (0.35, 1.35, 2.34)
H9: at (-0.98, -0.39, -1.06); force (-0.25, -1.45, -1.83)
H10: at (-1.23, -0.45, 0.60); force (-2.74, -2.08, 3.57)
H11: at (1.05, 0.44, 1.05); force (-0.08, 0.98, 0.85)
H12: at (2.15, -1.64, 0.50); force (2.58, -0.09, 0.77)
H13: at (0.56, -1.93, 1.24); force (0.92, 0.42, -0.71)
H14: at (0.90, -2.15, -0.44); force (-0.43, -0.13, -0.95)

O=CCC(=O)CO

Energy above the relaxed shape: 4.01 eV

O1: at (-2.67, 1.40, 0.28); force (-6.46, 11.80, -1.50)
C2: at (-2.05, 0.51, 0.19); force (5.42, -12.53, 4.96)
C3: at (-0.94, -0.01, -0.67); force (4.46, 9.57, 1.51)
C4: at (0.26, -0.57, -0.05); force (-0.15, 2.99, 2.68)
O5: at (0.05, -1.48, 0.70); force (1.04, -2.22, 0.60)
C6: at (1.67, 0.24, 0.12); force (-6.31, 1.71, -8.75)
O7: at (2.44, -0.53, 0.71); force (5.87, -2.94, 4.58)
H8: at (-2.33, -0.23, 1.17); force (1.35, -0.02, -2.09)
H9: at (-1.34, -0.53, -1.31); force (-4.21, -6.40, -6.43)
H10: at (-0.62, 0.89, -1.39); force (-0.47, -1.33, 1.52)
H11: at (1.89, 0.19, -1.07); force (0.01, 0.56, 1.49)
H12: at (1.57, 1.35, 0.21); force (0.08, -1.01, 1.15)
H13: at (2.03, -1.32, 1.04); force (-0.64, -0.18, 0.27)

CC(=O)O/C=C/[C@@H](O)c1ccco1

Energy above the relaxed shape: 4.67 eV

C1: at (4.35, -1.72, 0.68); force (3.85, 3.34, -2.39)
C2: at (3.45, -0.51, 0.31); force (4.67, 2.90, 5.79)
O3: at (3.87, 0.69, 0.67); force (-2.51, -4.45, -2.88)
O4: at (2.23, -0.94, 0.17); force (-1.96, 3.62, -2.54)
C5: at (1.37, 0.25, -0.32); force (-5.37, -10.71, 0.25)
C6: at (0.11, -0.24, -0.69); force (3.72, 1.21, 0.65)
C7: at (-0.92, 0.72, -1.00); force (4.71, 3.13, -6.49)
O8: at (-1.29, 0.55, -2.49); force (9.99, -4.74, 3.47)
C9: at (-2.01, 0.74, -0.24); force (-7.92, -2.61, 7.32)
C10: at (-2.35, -0.02, 0.95); force (-0.37, 0.91, -0.94)
C11: at (-3.76, 0.33, 1.36); force (3.28, 2.54, -6.04)
C12: at (-4.20, 1.23, 0.31); force (6.49, -4.03, 2.32)
O13: at (-3.11, 1.48, -0.60); force (-1.52, -0.15, 1.25)
H14: at (3.84, -2.36, 1.28); force (-1.52, -1.96, 1.56)
H15: at (5.40, -1.40, 1.18); force (-2.74, -0.39, -1.11)
H16: at (4.61, -2.14, -0.29); force (-0.04, -0.54, 0.43)
H17: at (1.79, 1.10, -0.33); force (2.94, 6.19, 0.29)
H18: at (0.01, -1.31, -0.86); force (-0.30, 0.25, 0.48)
H19: at (-0.46, 1.80, -0.95); force (-0.46, -1.68, -0.25)
H20: at (-2.02, 0.92, -2.61); force (-9.42, 4.74, -1.37)
H21: at (-1.66, -0.76, 1.46); force (-1.04, 1.23, -0.78)
H22: at (-4.29, -0.10, 2.11); force (-1.42, -0.82, 1.90)
H23: at (-5.06, 1.71, 0.21); force (-3.04, 2.05, -0.93)

COC(=O)COC(=O)CCO

Energy above the relaxed shape: 0.30 eV

C1: at (0.81, 2.33, 2.65); force (-0.27, 0.06, 0.33)
O2: at (1.52, 1.27, 2.01); force (-0.64, -0.25, -0.24)
C3: at (0.76, 0.49, 1.23); force (-2.44, 1.14, -0.05)
O4: at (-0.45, 0.68, 1.02); force (2.64, -0.37, 0.60)
C5: at (1.56, -0.62, 0.64); force (-0.09, -0.43, 0.52)
O6: at (0.76, -1.40, -0.20); force (-0.47, -0.10, -1.06)
C7: at (0.46, -0.78, -1.38); force (-0.48, 0.12, -0.74)
O8: at (0.96, 0.26, -1.73); force (0.21, -0.20, 0.40)
C9: at (-0.64, -1.47, -2.17); force (0.65, -1.82, 2.39)
C10: at (-1.97, -0.81, -1.84); force (-1.20, -0.06, -1.63)
O11: at (-2.39, -0.94, -0.51); force (1.30, 0.96, 1.01)
H12: at (-0.02, 1.94, 3.27); force (0.44, 0.05, -0.23)
H13: at (1.55, 2.84, 3.26); force (0.00, -0.08, 0.10)
H14: at (0.40, 3.03, 1.93); force (-0.01, -0.06, -0.22)
H15: at (2.40, -0.21, 0.13); force (0.62, 0.27, -0.33)
H16: at (1.89, -1.28, 1.43); force (0.10, 0.04, 0.09)
H17: at (-0.65, -2.55, -1.82); force (-0.21, 1.14, -0.46)
H18: at (-0.45, -1.46, -3.21); force (0.28, 0.29, -0.84)
H19: at (-2.75, -1.35, -2.48); force (0.92, 0.91, 0.89)
H20: at (-1.89, 0.26, -2.18); force (-0.24, -0.73, 0.33)
H21: at (-1.75, -0.41, 0.06); force (-1.13, -0.89, -0.87)

CN(C)C[C@@](O)(C#N)N(C)C

Energy above the relaxed shape: 0.62 eV

C1: at (0.55, 0.94, 2.92); force (1.64, -1.31, -1.42)
N2: at (0.51, 0.77, 1.46); force (-0.21, 0.27, -0.83)
C3: at (0.06, 2.02, 0.81); force (-1.12, -1.22, -0.36)
C4: at (-0.33, -0.38, 1.00); force (5.09, 0.16, 1.90)
C5: at (0.29, -0.96, -0.25); force (-0.05, -1.50, -0.27)
O6: at (1.67, -1.12, -0.09); force (0.12, 1.40, 0.90)
C7: at (-0.26, -2.35, -0.39); force (-1.91, -3.76, -0.28)
N8: at (-0.82, -3.40, -0.54); force (1.84, 3.46, 0.43)
N9: at (0.00, -0.24, -1.43); force (-0.37, 1.03, -1.36)
C10: at (-1.41, -0.10, -1.73); force (-0.97, 0.88, 0.61)
C11: at (0.65, -0.78, -2.63); force (1.29, -0.11, 1.73)
H12: at (1.22, 1.77, 3.13); force (-0.04, 0.08, 0.18)
H13: at (1.00, 0.01, 3.32); force (-0.28, 0.54, 0.14)
H14: at (-0.41, 1.10, 3.31); force (-1.47, 0.33, 0.85)
H15: at (0.07, 1.89, -0.28); force (-0.02, -0.03, 0.32)
H16: at (-0.96, 2.27, 1.14); force (0.20, 0.07, -0.13)
H17: at (0.70, 2.82, 1.06); force (0.87, 0.96, 0.44)
H18: at (-1.29, -0.15, 0.96); force (-4.19, 0.94, -0.52)
H19: at (-0.18, -1.11, 1.79); force (-0.17, -0.40, -0.03)
H20: at (1.90, -0.30, 0.43); force (-0.15, -0.94, -0.50)
H21: at (-1.92, -1.06, -1.86); force (0.00, -0.23, -0.15)
H22: at (-1.56, 0.50, -2.65); force (0.27, -0.30, 0.31)
H23: at (-1.96, 0.44, -0.93); force (0.47, -0.30, -0.43)
H24: at (1.71, -0.86, -2.43); force (-0.03, -0.11, -0.08)
H25: at (0.27, -1.73, -2.90); force (-0.46, -1.00, -0.25)
H26: at (0.52, -0.11, -3.42); force (-0.35, 1.11, -1.19)